## Bonds broken and formed, computed (gas phase, 298.15 K, bond dissociation enthalpies in kJ/mol, machine-learned potential, ±2 kJ/mol)

CS(=O)C1CCCCC1 (methylsulfinylcyclohexane) + CCl (chloromethane) → CC1CCC(S(C)=O)CC1 + Cl (hydrogen chloride); broken C-H in CS(=O)C1CCCCC1 (methylsulfinylcyclohexane) 416.9, C-Cl in CCl (chloromethane) 349.7; formed C-C in CC1CCC(S(C)=O)CC1 376.4, H-Cl in Cl (hydrogen chloride) 431.1; ΔH 766.6 - 807.5 = -40.9 kJ/mol

COC(=O)C1CCCC1C(C)=O + OO (hydrogen peroxide) → CC(=O)O (acetic acid) + COC(=O)C1CCCC1O; broken C-C in COC(=O)C1CCCC1C(C)=O 339.4, O-O in OO (hydrogen peroxide) 209.5; formed C-O in CC(=O)O (acetic acid) 457.5, C-O in COC(=O)C1CCCC1O 398.1; ΔH 548.9 - 855.6 = -306.7 kJ/mol